Conformers, calculated (gas phase, atoms numbered as in the SMILES, hydrogens last, ±0.004 eV)

Cc1ncccc1CCC[C@H]1N[C@H]2OCCC[C@H]2C[C@@H]1S(N)(=O)=O

| conformer | shape | relative energy (eV) |
| --- | --- | --- |
| 1 | C6-C7-C8-C9 -67°; C7-C8-C9-C10 -57°; C8-C9-C10-C11 85°; C9-C10-C11-N12 61°; C19-C20-S21-N22 -59°; C10 on C11 equatorial; O14 on C13 equatorial; C17 on C18 axial; S21 on C20 equatorial; N12 on C13 axial; C19 on C18 equatorial; hydrogen bond N22-H···N3 2.24 Å | 0.000 |
| 2 | C6-C7-C8-C9 95°; C7-C8-C9-C10 -63°; C8-C9-C10-C11 179°; C9-C10-C11-N12 55°; C19-C20-S21-N22 -61°; C10 on C11 axial; O14 on C13 axial; C17 on C18 equatorial; S21 on C20 axial; N12 on C13 equatorial; C19 on C18 axial | 0.074 |
| 3 | C6-C7-C8-C9 -89°; C7-C8-C9-C10 -178°; C8-C9-C10-C11 178°; C9-C10-C11-N12 53°; C19-C20-S21-N22 176°; C10 on C11 axial; O14 on C13 axial; C17 on C18 equatorial; S21 on C20 axial; N12 on C13 equatorial; C19 on C18 axial | 0.093 |
| 4 | C6-C7-C8-C9 -94°; C7-C8-C9-C10 62°; C8-C9-C10-C11 62°; C9-C10-C11-N12 54°; C19-C20-S21-N22 174°; C10 on C11 axial; O14 on C13 axial; C17 on C18 equatorial; S21 on C20 axial; N12 on C13 equatorial; C19 on C18 axial | 0.098 |
| 5 | C6-C7-C8-C9 47°; C7-C8-C9-C10 54°; C8-C9-C10-C11 58°; C9-C10-C11-N12 62°; C19-C20-S21-N22 177° | 0.136 |

Cc1ncccc1CCC[C@H]1N[C@H]2OCCC[C@@H]2C[C@@H]1S(N)(=O)=O

| conformer | shape | relative energy (eV) |
| --- | --- | --- |
| 1 | C6-C7-C8-C9 109°; C7-C8-C9-C10 -59°; C8-C9-C10-C11 76°; C9-C10-C11-N12 52°; C19-C20-S21-N22 48°; C10 on C11 equatorial; O14 on C13 equatorial; C17 on C18 equatorial; S21 on C20 equatorial; N12 on C13 equatorial; C19 on C18 equatorial | 0.000 |
| 2 | C6-C7-C8-C9 3°; C7-C8-C9-C10 -179°; C8-C9-C10-C11 -179°; C9-C10-C11-N12 -63°; C19-C20-S21-N22 52°; C10 on C11 equatorial; O14 on C13 equatorial; C17 on C18 equatorial; S21 on C20 equatorial; N12 on C13 equatorial; C19 on C18 equatorial | 0.072 |
| 3 | C6-C7-C8-C9 -72°; C7-C8-C9-C10 -65°; C8-C9-C10-C11 172°; C9-C10-C11-N12 -61°; C19-C20-S21-N22 160°; C10 on C11 equatorial; O14 on C13 equatorial; C17 on C18 equatorial; S21 on C20 equatorial; N12 on C13 equatorial; C19 on C18 equatorial | 0.092 |
| 4 | C6-C7-C8-C9 -95°; C7-C8-C9-C10 63°; C8-C9-C10-C11 176°; C9-C10-C11-N12 57°; C19-C20-S21-N22 -74°; C10 on C11 equatorial; O14 on C13 equatorial; C17 on C18 equatorial; S21 on C20 equatorial; N12 on C13 equatorial; C19 on C18 equatorial | 0.118 |
| 5 | C6-C7-C8-C9 -90°; C7-C8-C9-C10 -178°; C8-C9-C10-C11 -180°; C9-C10-C11-N12 -65°; C19-C20-S21-N22 160°; C10 on C11 equatorial; O14 on C13 equatorial; C17 on C18 equatorial; S21 on C20 equatorial; N12 on C13 equatorial; C19 on C18 equatorial | 0.125 |